**Calculated bonds broken and formed (gas phase, 298.15 K, bond dissociation enthalpies in kcal/mol, ±0.5 kcal/mol)**

C=Cc1ccc(O)cn1 + S -> C=Cc1ccc(S)cn1 + O
Broken: C-O in C=Cc1ccc(O)cn1 111.5, S-H in S 90.9
Formed: C-S in C=Cc1ccc(S)cn1 88.4, O-H in O 118.6
ΔH = 202.4 - 207.0 = -4.6 kcal/mol

C=Cc1ccc(OC(C)=O)nc1 + CCl -> C=CC + CC(=O)Oc1ccc(Cl)cn1
Broken: C-C in C=Cc1ccc(OC(C)=O)nc1 117.4, C-Cl in CCl 83.6
Formed: C-C in C=CC 101.1, C-Cl in CC(=O)Oc1ccc(Cl)cn1 96.9
ΔH = 201.0 - 198.0 = 3.0 kcal/mol